Computed enthalpies of isomers (isolated molecules, 298.15 K)

C12H14O2 (±0.6 kcal/mol)

isomer: enthalpy above the lowest of these (kcal/mol)
- C#CCC[C@@H](O)[C@@H](O)c1ccccc1: 39.4
- CCC(=O)/C=C/[C@@H](O)c1ccccc1: 13.0
- CC(=O)/C=C/[C@@H](O)Cc1ccccc1: 10.7
- CC(=O)O/C(C)=C\Cc1ccccc1: 0.0

C13H27NOSi (±0.3 kcal/mol)

- C[C@@H]1CCN[C@H]2[C@@H](CCO[C@H]2[Si](C)(C)C)C1: 5.1
- C[C@@H]1CCN[C@@H]2[C@@H](CCO[C@@H]2[Si](C)(C)C)C1: 2.4
- C[C@@H]1CCN[C@H]2[C@@H](CCO[C@@H]2[Si](C)(C)C)C1: 1.2
- C[C@@H]1CCN[C@@H]2[C@H](CCO[C@H]2[Si](C)(C)C)C1: 0.0

C6H9NO4 (±0.2 kcal/mol)

- CC/C=N\OC(=O)CC(=O)O: 0.8
- CC/C=N/OC(=O)CC(=O)O: 0.0

C9H16O2S (±0.2 kcal/mol)

- C=C[C@@H](C)C[C@H](C=C)S(C)(=O)=O: 1.0
- C=C[C@@H](C)C[C@@H](C=C)S(C)(=O)=O: 0.0

C14H20N4OS (±0.3 kcal/mol)

- C#C[C@@H](O[C@]1(CN)CCCSC1)c1ccnc(NC)n1: 1.4
- C#C[C@@H](O[C@@]1(CN)CCCSC1)c1ccnc(NC)n1: 0.0

C8H14O (±0.19 kcal/mol)

- C/C(=C/C1CCC1)CO: 0.9
- C/C(=C\C1CCC1)CO: 0.0

C11H11Cl (±0.2 kcal/mol)

- C=C(C)c1cccc(/C=C\Cl)c1: 0.8
- C=C(C)c1cccc(/C=C/Cl)c1: 0.0

C6H7FO2 (±0.19 kcal/mol)

- C=C(/C=C\C(=O)O)CF: 5.0
- C=C(/C=C/C(=O)O)CF: 0.0